Conformers, computed (gas phase, atoms numbered as in the SMILES, hydrogens last, ±0.1 kcal/mol):

C1SC[C@@H]([C@H]2CO2)S1

conformer: shape | ΔE (kcal/mol)
- 1: C3-C4-C5-C6 -146° | 0.00
- 2: C3-C4-C5-C6 -145° | 0.83
- 3: C3-C4-C5-C6 -27° | 2.98
- 4: C3-C4-C5-C6 -40° | 3.33
- 5: C3-C4-C5-C6 80° | 3.49

NNc1c(Cl)cccc1/C=N/O

- 1: H13-N1-N2-C3 87°; N1-N2-C3-C4 -53°; C8-C9-C10-N11 -173°; C10-N11-O12-H20 -179°; hydrogen bond N2-H···N11 1.94 Å | 0.00
- 2: H13-N1-N2-C3 28°; N1-N2-C3-C4 -116°; C8-C9-C10-N11 29°; C10-N11-O12-H20 -179° | 0.93
- 3: H13-N1-N2-C3 32°; N1-N2-C3-C4 -127°; C8-C9-C10-N11 -171°; C10-N11-O12-H20 -178°; hydrogen bond N1-H···N11 2.02 Å | 1.27
- 4: H13-N1-N2-C3 101°; N1-N2-C3-C4 58°; C8-C9-C10-N11 172°; C10-N11-O12-H20 177°; hydrogen bond N2-H···N11 1.95 Å | 1.92
- 5: H13-N1-N2-C3 29°; N1-N2-C3-C4 68°; C8-C9-C10-N11 26°; C10-N11-O12-H20 -178° | 2.96

O=C(O)OB(OC(F)(F)F)c1cn(/C=N/O)c(Cl)c1C(=O)O

- 1: O1-C2-O3-H23 1°; O1-C2-O4-B5 -22°; C2-O4-B5-O6 179°; O4-B5-O6-C7 177°; B5-O6-C7-F8 70° | 0.00
- 2: O1-C2-O3-H23 179°; O1-C2-O4-B5 24°; C2-O4-B5-O6 -161°; O4-B5-O6-C7 5°; B5-O6-C7-F8 59° | 0.68
- 3: O1-C2-O3-H23 0°; O1-C2-O4-B5 21°; C2-O4-B5-O6 23°; O4-B5-O6-C7 175°; B5-O6-C7-F8 54° | 1.86
- 4: O1-C2-O3-H23 -1°; O1-C2-O4-B5 13°; C2-O4-B5-O6 50°; O4-B5-O6-C7 7°; B5-O6-C7-F8 137° | 3.86
- 5: O1-C2-O3-H23 0°; O1-C2-O4-B5 -42°; C2-O4-B5-O6 -15°; O4-B5-O6-C7 -176°; B5-O6-C7-F8 8° | 3.92

O=C(O)OB(OC(F)(F)F)c1cn(/C=N\O)c(Cl)c1C(=O)O

- 1: O1-C2-O3-H23 2°; O1-C2-O4-B5 -25°; C2-O4-B5-O6 161°; O4-B5-O6-C7 -7°; B5-O6-C7-F8 65° | 0.00
- 2: O1-C2-O3-H23 -2°; O1-C2-O4-B5 26°; C2-O4-B5-O6 -161°; O4-B5-O6-C7 6°; B5-O6-C7-F8 -65° | 0.04
- 3: O1-C2-O3-H23 1°; O1-C2-O4-B5 15°; C2-O4-B5-O6 -171°; O4-B5-O6-C7 -174°; B5-O6-C7-F8 -54° | 0.70
- 4: O1-C2-O3-H23 3°; O1-C2-O4-B5 -169°; C2-O4-B5-O6 53°; O4-B5-O6-C7 4°; B5-O6-C7-F8 16° | 6.36